# Electron affinities of radicals, calculated (isolated molecules, 298.15 K, ±0.4 kcal/mol)

radical	anion	electron affinity (kcal/mol)
C#C[CH]C=O	C#C[CH-]C=O	48.7
[C]#CCC(C)(C)C	[C-]#CCC(C)(C)C	67.6
[C]#CCC1CC1	[C-]#CCC1CC1	68.1
[C]#CCC=O	[C-]#CCC=O	75.8